Bond lengths and angles, calculated (gas phase, atoms numbered as in the SMILES, hydrogens last)

CC(C)[C@@H]1C[C@@H]2CCCN[C@@H]2C[C@H]1[N+](=O)[O-]:

bond: length (Å)
C1-C2: 1.527
C2-C3: 1.528
C2-C4: 1.543
C4-C5: 1.532
C5-C6: 1.526
C6-C7: 1.530
C7-C8: 1.527
C8-C9: 1.520
C9-N10: 1.460
N10-C11: 1.460
C11-C12: 1.519
C12-C13: 1.523
C13-N14: 1.504
N14=O15: 1.223
N14-O16: 1.222
C13-C4: 1.528
C11-C6: 1.530
C1-H17: 1.090
C1-H18: 1.090
C1-H19: 1.090
C2-H20: 1.095
C3-H21: 1.089
C3-H22: 1.090
C3-H23: 1.090
C4-H24: 1.095
C5-H25: 1.091
C5-H26: 1.093
C6-H27: 1.095
C7-H28: 1.094
C7-H29: 1.092
C8-H30: 1.091
C8-H31: 1.091
C9-H32: 1.102
C9-H33: 1.089
N10-H34: 1.012
C11-H35: 1.102
C12-H36: 1.091
C12-H37: 1.093
C13-H38: 1.086

angle: value (degrees)
C1-C2-C3: 110.2
C1-C2-C4: 113.3
C3-C2-C4: 113.7
C2-C4-C5: 110.4
C2-C4-C13: 115.1
C5-C4-C13: 107.7
C4-C5-C6: 113.5
C5-C6-C7: 112.3
C5-C6-C11: 110.9
C7-C6-C11: 109.7
C6-C7-C8: 111.9
C7-C8-C9: 110.3
C8-C9-N10: 109.4
C9-N10-C11: 111.6

CC(C)[C@@H]1C[C@@H]2CCCN[C@H]2C[C@@H]1[N+](=O)[O-]:

bond: length (Å)
C1-C2: 1.526
C2-C3: 1.528
C2-C4: 1.538
C4-C5: 1.531
C5-C6: 1.524
C6-C7: 1.524
C7-C8: 1.525
C8-C9: 1.520
C9-N10: 1.461
N10-C11: 1.460
C11-C12: 1.518
C12-C13: 1.525
C13-N14: 1.508
N14=O15: 1.223
N14-O16: 1.223
C13-C4: 1.534
C11-C6: 1.523
C1-H17: 1.090
C1-H18: 1.088
C1-H19: 1.092
C2-H20: 1.095
C3-H21: 1.089
C3-H22: 1.089
C3-H23: 1.093
C4-H24: 1.099
C5-H25: 1.090
C5-H26: 1.092
C6-H27: 1.098
C7-H28: 1.095
C7-H29: 1.092
C8-H30: 1.092
C8-H31: 1.091
C9-H32: 1.089
C9-H33: 1.101
N10-H34: 1.013
C11-H35: 1.100
C12-H36: 1.092
C12-H37: 1.093
C13-H38: 1.085

angle: value (degrees)
C1-C2-C3: 109.4
C1-C2-C4: 111.3
C3-C2-C4: 111.8
C2-C4-C5: 113.6
C2-C4-C13: 112.3
C5-C4-C13: 112.6
C4-C5-C6: 112.6
C5-C6-C7: 112.1
C5-C6-C11: 110.8
C7-C6-C11: 109.9
C6-C7-C8: 110.8
C7-C8-C9: 110.2
C8-C9-N10: 109.3
C9-N10-C11: 111.5

CC(C)[C@@H]1C[C@@H]2CCCN[C@H]2C[C@H]1[N+](=O)[O-]:

bond: length (Å)
C1-C2: 1.525
C2-C3: 1.526
C2-C4: 1.538
C4-C5: 1.531
C5-C6: 1.524
C6-C7: 1.524
C7-C8: 1.525
C8-C9: 1.520
C9-N10: 1.460
N10-C11: 1.455
C11-C12: 1.520
C12-C13: 1.521
C13-N14: 1.502
N14=O15: 1.221
N14-O16: 1.223
C13-C4: 1.528
C11-C6: 1.525
C1-H17: 1.090
C1-H18: 1.089
C1-H19: 1.090
C2-H20: 1.094
C3-H21: 1.090
C3-H22: 1.091
C3-H23: 1.090
C4-H24: 1.095
C5-H25: 1.091
C5-H26: 1.095
C6-H27: 1.096
C7-H28: 1.096
C7-H29: 1.092
C8-H30: 1.092
C8-H31: 1.091
C9-H32: 1.102
C9-H33: 1.089
N10-H34: 1.012
C11-H35: 1.107
C12-H36: 1.093
C12-H37: 1.091
C13-H38: 1.088

angle: value (degrees)
C1-C2-C3: 110.4
C1-C2-C4: 110.9
C3-C2-C4: 113.9
C2-C4-C5: 114.4
C2-C4-C13: 112.9
C5-C4-C13: 107.6
C4-C5-C6: 112.1
C5-C6-C7: 112.4
C5-C6-C11: 110.2
C7-C6-C11: 109.9
C6-C7-C8: 110.9
C7-C8-C9: 110.3
C8-C9-N10: 109.5
C9-N10-C11: 111.7

CC(C)[C@@H]1C[C@@H]2CCCS[C@@H]2O[C@@H]([C@@H](O)C2CCCCCCC2)N1:

bond: length (Å)
C1-C2: 1.523
C2-C3: 1.526
C2-C4: 1.538
C4-C5: 1.529
C5-C6: 1.529
C6-C7: 1.534
C7-C8: 1.525
C8-C9: 1.520
C9-S10: 1.811
S10-C11: 1.835
C11-O12: 1.402
O12-C13: 1.428
C13-C14: 1.531
C14-O15: 1.414
C14-C16: 1.528
C16-C17: 1.533
C17-C18: 1.530
C18-C19: 1.536
C19-C20: 1.532
C20-C21: 1.525
C21-C22: 1.524
C22-C23: 1.532
C13-N24: 1.439
N24-C4: 1.471
C11-C6: 1.533
C23-C16: 1.541
C1-H25: 1.090
C1-H26: 1.090
C1-H27: 1.091
C2-H28: 1.095
C3-H29: 1.091
C3-H30: 1.090
C3-H31: 1.090
C4-H32: 1.094
C5-H33: 1.091
C5-H34: 1.094
C6-H35: 1.097
C7-H36: 1.094
C7-H37: 1.091
C8-H38: 1.091
C8-H39: 1.092
C9-H40: 1.089
C9-H41: 1.092
C11-H42: 1.091
C13-H43: 1.092
C14-H44: 1.099
O15-H45: 0.966
C16-H46: 1.094
C17-H47: 1.094
C17-H48: 1.094
C18-H49: 1.092
C18-H50: 1.094
C19-H51: 1.092
C19-H52: 1.090
C20-H53: 1.094
C20-H54: 1.094
C21-H55: 1.092
C21-H56: 1.093
C22-H57: 1.094
C22-H58: 1.093
C23-H59: 1.089
C23-H60: 1.092
N24-H61: 1.011

angle: value (degrees)
C1-C2-C3: 110.1
C1-C2-C4: 110.7
C3-C2-C4: 113.3
C2-C4-C5: 111.5
C2-C4-N24: 111.4
C5-C4-N24: 114.1
C4-C5-C6: 114.2
C5-C6-C7: 111.6
C5-C6-C11: 114.1
C7-C6-C11: 109.1
C6-C7-C8: 113.8
C7-C8-C9: 111.7
C8-C9-S10: 112.8
C9-S10-C11: 96.9

CC(C)[C@@H]1C[C@@H]2CCCS[C@H]2O[C@H]([C@@H](O)C2CCCCCCC2)N1:

bond: length (Å)
C1-C2: 1.528
C2-C3: 1.527
C2-C4: 1.536
C4-C5: 1.529
C5-C6: 1.532
C6-C7: 1.531
C7-C8: 1.526
C8-C9: 1.521
C9-S10: 1.810
S10-C11: 1.830
C11-O12: 1.403
O12-C13: 1.425
C13-C14: 1.526
C14-O15: 1.417
C14-C16: 1.531
C16-C17: 1.536
C17-C18: 1.535
C18-C19: 1.532
C19-C20: 1.524
C20-C21: 1.524
C21-C22: 1.531
C22-C23: 1.537
C13-N24: 1.439
N24-C4: 1.460
C11-C6: 1.525
C23-C16: 1.535
C1-H25: 1.093
C1-H26: 1.089
C1-H27: 1.089
C2-H28: 1.094
C3-H29: 1.088
C3-H30: 1.089
C3-H31: 1.092
C4-H32: 1.106
C5-H33: 1.094
C5-H34: 1.090
C6-H35: 1.094
C7-H36: 1.092
C7-H37: 1.095
C8-H38: 1.092
C8-H39: 1.093
C9-H40: 1.092
C9-H41: 1.089
C11-H42: 1.093
C13-H43: 1.097
C14-H44: 1.097
O15-H45: 0.963
C16-H46: 1.098
C17-H47: 1.092
C17-H48: 1.090
C18-H49: 1.090
C18-H50: 1.091
C19-H51: 1.093
C19-H52: 1.094
C20-H53: 1.092
C20-H54: 1.092
C21-H55: 1.093
C21-H56: 1.094
C22-H57: 1.092
C22-H58: 1.090
C23-H59: 1.092
C23-H60: 1.092
N24-H61: 1.009

angle: value (degrees)
C1-C2-C3: 108.8
C1-C2-C4: 111.5
C3-C2-C4: 111.6
C2-C4-C5: 112.3
C2-C4-N24: 109.2
C5-C4-N24: 110.4
C4-C5-C6: 113.9
C5-C6-C7: 111.9
C5-C6-C11: 112.0
C7-C6-C11: 108.7
C6-C7-C8: 113.4
C7-C8-C9: 112.9
C8-C9-S10: 112.3
C9-S10-C11: 95.8

CC(C)[C@@H]1C[C@@H]2CCN[C@@H](F)[C@@]2(O)[C@H]1C(C)C:

bond: length (Å)
C1-C2: 1.525
C2-C3: 1.525
C2-C4: 1.531
C4-C5: 1.545
C5-C6: 1.521
C6-C7: 1.520
C7-C8: 1.524
C8-N9: 1.471
N9-C10: 1.426
C10-F11: 1.405
C10-C12: 1.526
C12-O13: 1.433
C12-C14: 1.542
C14-C15: 1.541
C15-C16: 1.527
C15-C17: 1.528
C14-C4: 1.562
C12-C6: 1.530
C1-H18: 1.093
C1-H19: 1.090
C1-H20: 1.090
C2-H21: 1.095
C3-H22: 1.090
C3-H23: 1.093
C3-H24: 1.089
C4-H25: 1.095
C5-H26: 1.090
C5-H27: 1.092
C6-H28: 1.095
C7-H29: 1.092
C7-H30: 1.091
C8-H31: 1.094
C8-H32: 1.089
N9-H33: 1.009
C10-H34: 1.089
O13-H35: 0.965
C14-H36: 1.092
C15-H37: 1.096
C16-H38: 1.091
C16-H39: 1.088
C16-H40: 1.091
C17-H41: 1.091
C17-H42: 1.090
C17-H43: 1.087

angle: value (degrees)
C1-C2-C3: 109.2
C1-C2-C4: 111.8
C3-C2-C4: 110.9
C2-C4-C5: 112.9
C2-C4-C14: 113.6
C5-C4-C14: 106.7
C4-C5-C6: 104.9
C5-C6-C7: 117.6
C5-C6-C12: 101.8
C7-C6-C12: 111.5
C6-C7-C8: 109.7
C7-C8-N9: 109.7
C8-N9-C10: 114.2
N9-C10-F11: 110.5